## Tautomers (computed, isolated molecules, 298.15 K, ±3 kJ/mol)

tautomer A	tautomer B	ΔH (A to B) (kJ/mol)	ΔG (A to B) (kJ/mol)	B at equilibrium (%)
CC(=O)NCNC(O)=C(CCO)N(C)C	CC(=O)NCNC(=O)C(CCO)N(C)C	-111.3	-105.9	>99
C=C(O)NCNC(=O)C(CCO)N(C)C	CC(=O)NCNC(=O)C(CCO)N(C)C	-97.0	-103.6	>99
CC(=O)NCN=C(O)C(CCO)N(C)C	CC(=O)NCNC(=O)C(CCO)N(C)C	-57.2	-60.1	>99
C=C(O)NCN=C(O)C(CCO)N(C)C	CC(=O)NCNC(=O)C(CCO)N(C)C	-176.0	-179.2	>99
CC(O)=NCNC(=O)C(CS(C)(=O)=O)C(C)(C)C	CC(=O)NCNC(=O)C(CS(C)(=O)=O)C(C)(C)C	-67.5	-69.4	>99
C=C(O)NCN=C(O)C(CS(C)(=O)=O)C(C)(C)C	CC(=O)NCNC(=O)C(CS(C)(=O)=O)C(C)(C)C	-173.4	-177.4	>99
CC(=O)NCNC(O)=C(CS(C)(=O)=O)C(C)(C)C	CC(=O)NCNC(=O)C(CS(C)(=O)=O)C(C)(C)C	-100.5	-104.2	>99
C=C(O)NCNC(O)=C(CS(C)(=O)=O)C(C)(C)C	CC(=O)NCNC(=O)C(CS(C)(=O)=O)C(C)(C)C	-224.1	-233.2	>99
C=C(O)NCN=C(O)C(S)COC(C)=O	CC(=O)NCNC(=O)C(S)COC(C)=O	-167.8	-171.7	>99
CC(=O)OCC(=S)C(O)NCN=C(C)O	CC(=O)NCNC(=O)C(S)COC(C)=O	-175.3	-177.7	>99
C=C(O)OC=C(S)C(O)NCN=C(C)O	CC(=O)NCNC(=O)C(S)COC(C)=O	-277.7	-282.4	>99
CC(=O)OCC(S)C(=O)NCN=C(C)O	CC(=O)NCNC(=O)C(S)COC(C)=O	-53.5	-57.3	>99
C=C(O)OC(CC(C)(C)C)=C(O)NCBr	CC(=O)OC(CC(C)(C)C)C(=O)NCBr	-189.7	-190.9	>99
CC(=O)OC(CC(C)(C)C)=C(O)NCBr	CC(=O)OC(CC(C)(C)C)C(=O)NCBr	-94.3	-92.8	>99
CC(=O)OC(CC(C)(C)C)C(O)=NCBr	CC(=O)OC(CC(C)(C)C)C(=O)NCBr	-55.7	-56.6	>99
C=C(O)OC(CC(C)(C)C)C(O)=NCBr	CC(=O)OC(CC(C)(C)C)C(=O)NCBr	-168.7	-169.3	>99